Bonds broken and formed (calculated, gas phase, 298.15 K, bond dissociation enthalpies in kcal/mol, machine-learned potential, ±0.5 kcal/mol)

COCC(O)C[N+](=O)[O-] + hydrogen peroxide (OO) → O=[N+]([O-])CC(O)CO + methyl hydroperoxide (COO): ΔH -2.9 kcal/mol
  broken: C-O in COCC(O)C[N+](=O)[O-] 87.0, O-O in hydrogen peroxide (OO) 50.1
  formed: C-O in O=[N+]([O-])CC(O)CO 95.9, O-O in methyl hydroperoxide (COO) 44.1